## Computed tautomers (gas phase, 298.15 K, ±0.3 to 0.8 kcal/mol)

| tautomer A | tautomer B | ΔH (A to B) (kcal/mol) | ΔG (A to B) (kcal/mol) |
| --- | --- | --- | --- |
| COC(O)=C(C=CO)Cc1ccc([N+](=O)[O-])cc1 | COC(=O)C(CC=O)Cc1ccc([N+](=O)[O-])cc1 | -30.0 | -30.1 |
| COC(=O)C(C=CO)Cc1ccc([N+](=O)[O-])cc1 | COC(=O)C(CC=O)Cc1ccc([N+](=O)[O-])cc1 | -7.5 | -8.3 |
| COC(O)=C(CC=O)Cc1ccc([N+](=O)[O-])cc1 | COC(=O)C(CC=O)Cc1ccc([N+](=O)[O-])cc1 | -27.0 | -26.3 |
| COC(=O)CC(C#N)C=CO | COC(=O)CC(C#N)CC=O | -4.8 | -5.4 |
| COC(O)=CC(C#N)C=CO | COC(=O)CC(C#N)CC=O | -31.4 | -31.9 |
| COC(O)=CC(C#N)CC=O | COC(=O)CC(C#N)CC=O | -23.1 | -23.5 |
| COC(O)=CC(C=CO)C(F)F | COC(=O)CC(CC=O)C(F)F | -35.6 | -35.6 |
| COC(O)=CC(CC=O)C(F)F | COC(=O)CC(CC=O)C(F)F | -22.1 | -23.3 |
| COC(=O)CC(C=CO)C(F)F | COC(=O)CC(CC=O)C(F)F | -9.4 | -9.3 |
| COC(O)=CC(C=CO)OC | COC(=O)CC(CC=O)OC | -31.3 | -31.9 |
| COC(O)=CC(CC=O)OC | COC(=O)CC(CC=O)OC | -23.7 | -23.6 |
| COC(=O)CC(C=CO)OC | COC(=O)CC(CC=O)OC | -8.2 | -8.3 |
| COC(O)=CC(C=CO)c1cccs1 | COC(=O)CC(CC=O)c1cccs1 | -38.2 | -37.6 |
| COC(=O)CC(C=CO)c1cccs1 | COC(=O)CC(CC=O)c1cccs1 | -8.8 | -8.6 |
| COC(O)=CC(CC=O)c1cccs1 | COC(=O)CC(CC=O)c1cccs1 | -22.9 | -23.8 |
| COC(C)C=CO | COC(C)CC=O | -4.9 | -5.9 |